Bond dissociation enthalpies of C=CCC=CCCCl (computed, isolated molecules, 298.15 K, from a machine-learned potential, ±0.5 kcal/mol)

bond: radicals formed | bond dissociation enthalpy (kcal/mol)
C-H: [CH]=CCC=CCCCl + hydrogen atom ([H]) | 111.2
C-H: C=CCC=[C]CCCl + hydrogen atom ([H]) | 108.8
C-H: C=CC[C]=CCCCl + hydrogen atom ([H]) | 108.7
C-H: C=[C]CC=CCCCl + hydrogen atom ([H]) | 107.8
C-C: [CH]=CCC=C + [CH2]CCl | 100.8
C-H: C=CCC=CC[CH]Cl + hydrogen atom ([H]) | 97.9
C-H: C=CCC=C[CH]CCl + hydrogen atom ([H]) | 87.2
C-C: allyl radical ([CH2]C=C) + [CH]=CCCCl | 86.2
C-C: vinyl radical ([CH]=C) + [CH2]C=CCCCl | 85.7
C-Cl: [CH2]CC=CCC=C + chlorine atom ([Cl]) | 85.1
C-H: C=C[CH]C=CCCCl + hydrogen atom ([H]) | 75.4
C-C: [CH2]C=CCC=C + [CH2]Cl | 74.0